## Computed electron affinities of radicals (gas phase, 298.15 K, from a machine-learned potential, ±2 kJ/mol)

{"radical": "[CH2]C(=O)CNC(=O)C(N)Cc1ccccc1", "anion": "[CH2-]C(=O)CNC(=O)C(N)Cc1ccccc1", "electron_affinity_kj_per_mol": 235}
{"radical": "CC(=O)[CH]NC(=O)C(N)Cc1ccccc1", "anion": "CC(=O)[CH-]NC(=O)C(N)Cc1ccccc1", "electron_affinity_kj_per_mol": 186}
{"radical": "CC(=O)C[N]C(=O)C(N)Cc1ccccc1", "anion": "CC(=O)C[N-]C(=O)C(N)Cc1ccccc1", "electron_affinity_kj_per_mol": 331}
{"radical": "CC(=O)CNC(=O)[C](N)Cc1ccccc1", "anion": "CC(=O)CNC(=O)[C-](N)Cc1ccccc1", "electron_affinity_kj_per_mol": 118}
{"radical": "CC(=O)CNC(=O)C([NH])Cc1ccccc1", "anion": "CC(=O)CNC(=O)C([NH-])Cc1ccccc1", "electron_affinity_kj_per_mol": 193}
{"radical": "[CH2]C(=O)CNC(=O)C(N)Cl", "anion": "[CH2-]C(=O)CNC(=O)C(N)Cl", "electron_affinity_kj_per_mol": 245}
{"radical": "CC(=O)C[N]C(=O)C(N)Cl", "anion": "CC(=O)C[N-]C(=O)C(N)Cl", "electron_affinity_kj_per_mol": 356}
{"radical": "CC(=O)CNC(=O)[C](N)Cl", "anion": "CC(=O)CNC(=O)[C-](N)Cl", "electron_affinity_kj_per_mol": 145}
{"radical": "[CH2]C(=O)CNC(=O)C(N)N", "anion": "[CH2-]C(=O)CNC(=O)C(N)N", "electron_affinity_kj_per_mol": 221}
{"radical": "CC(=O)C[N]C(=O)C(N)N", "anion": "CC(=O)C[N-]C(=O)C(N)N", "electron_affinity_kj_per_mol": 320}
{"radical": "CC(=O)CNC(=O)[C](N)N", "anion": "CC(=O)CNC(=O)[C-](N)N", "electron_affinity_kj_per_mol": 99}
{"radical": "CC(=O)CNC(=O)C([NH])N", "anion": "CC(=O)CNC(=O)C([NH-])N", "electron_affinity_kj_per_mol": 187}
{"radical": "[CH2]C(=O)CNC(=O)C(N)NC(C)=O", "anion": "[CH2-]C(=O)CNC(=O)C(N)NC(C)=O", "electron_affinity_kj_per_mol": 254}
{"radical": "CC(=O)C[N]C(=O)C(N)NC(C)=O", "anion": "CC(=O)C[N-]C(=O)C(N)NC(C)=O", "electron_affinity_kj_per_mol": 346}
{"radical": "CC(=O)CNC(=O)[C](N)NC(C)=O", "anion": "CC(=O)CNC(=O)[C-](N)NC(C)=O", "electron_affinity_kj_per_mol": 141}
{"radical": "CC(=O)CNC(=O)C([NH])NC(C)=O", "anion": "CC(=O)CNC(=O)C([NH-])NC(C)=O", "electron_affinity_kj_per_mol": 206}
{"radical": "CC(=O)CNC(=O)C(N)[N]C(C)=O", "anion": "CC(=O)CNC(=O)C(N)[N-]C(C)=O", "electron_affinity_kj_per_mol": 322}
{"radical": "[CH2]C(=O)NC(N)C(=O)NCC(C)=O", "anion": "[CH2-]C(=O)NC(N)C(=O)NCC(C)=O", "electron_affinity_kj_per_mol": 207}
{"radical": "[CH2]C(=O)CNC(=O)C(N)S", "anion": "[CH2-]C(=O)CNC(=O)C(N)S", "electron_affinity_kj_per_mol": 237}
{"radical": "CC(=O)[CH]NC(=O)C(N)S", "anion": "CC(=O)[CH-]NC(=O)C(N)S", "electron_affinity_kj_per_mol": 191}
{"radical": "CC(=O)C[N]C(=O)C(N)S", "anion": "CC(=O)C[N-]C(=O)C(N)S", "electron_affinity_kj_per_mol": 342}
{"radical": "CC(=O)CNC(=O)[C](N)S", "anion": "CC(=O)CNC(=O)[C-](N)S", "electron_affinity_kj_per_mol": 146}
{"radical": "CC(=O)CNC(=O)C(N)[S]", "anion": "CC(=O)CNC(=O)C(N)[S-]", "electron_affinity_kj_per_mol": 287}
{"radical": "[CH2]C(=O)CNC(=O)C(N)c1ccccc1", "anion": "[CH2-]C(=O)CNC(=O)C(N)c1ccccc1", "electron_affinity_kj_per_mol": 224}
{"radical": "CC(=O)C[N]C(=O)C(N)c1ccccc1", "anion": "CC(=O)C[N-]C(=O)C(N)c1ccccc1", "electron_affinity_kj_per_mol": 333}
{"radical": "CC(=O)CNC(=O)[C](N)c1ccccc1", "anion": "CC(=O)CNC(=O)[C-](N)c1ccccc1", "electron_affinity_kj_per_mol": 166}
{"radical": "CC(=O)CNC(=O)C([NH])c1ccccc1", "anion": "CC(=O)CNC(=O)C([NH-])c1ccccc1", "electron_affinity_kj_per_mol": 196}
{"radical": "[CH2]C(=O)CNC(=O)CN", "anion": "[CH2-]C(=O)CNC(=O)CN", "electron_affinity_kj_per_mol": 231}
{"radical": "CC(=O)[CH]NC(=O)CN", "anion": "CC(=O)[CH-]NC(=O)CN", "electron_affinity_kj_per_mol": 180}
{"radical": "CC(=O)C[N]C(=O)CN", "anion": "CC(=O)C[N-]C(=O)CN", "electron_affinity_kj_per_mol": 316}
{"radical": "CC(=O)CNC(=O)[CH]N", "anion": "CC(=O)CNC(=O)[CH-]N", "electron_affinity_kj_per_mol": 110}
{"radical": "[CH2]C(=O)NC(N)C(=O)NCBr", "anion": "[CH2-]C(=O)NC(N)C(=O)NCBr", "electron_affinity_kj_per_mol": 226}
{"radical": "CC(=O)[N]C(N)C(=O)NCBr", "anion": "CC(=O)[N-]C(N)C(=O)NCBr", "electron_affinity_kj_per_mol": 351}
{"radical": "CC(=O)NC([NH])C(=O)NCBr", "anion": "CC(=O)NC([NH-])C(=O)NCBr", "electron_affinity_kj_per_mol": 205}
{"radical": "CC(=O)NC(N)C(=O)[N]CBr", "anion": "CC(=O)NC(N)C(=O)[N-]CBr", "electron_affinity_kj_per_mol": 370}
{"radical": "[CH2]C(=O)NC(N)C(=O)NCC#N", "anion": "[CH2-]C(=O)NC(N)C(=O)NCC#N", "electron_affinity_kj_per_mol": 229}
{"radical": "CC(=O)[N]C(N)C(=O)NCC#N", "anion": "CC(=O)[N-]C(N)C(=O)NCC#N", "electron_affinity_kj_per_mol": 353}
{"radical": "CC(=O)N[C](N)C(=O)NCC#N", "anion": "CC(=O)N[C-](N)C(=O)NCC#N", "electron_affinity_kj_per_mol": 171}
{"radical": "CC(=O)NC(N)C(=O)[N]CC#N", "anion": "CC(=O)NC(N)C(=O)[N-]CC#N", "electron_affinity_kj_per_mol": 365}
{"radical": "CC(=O)NC(N)C(=O)N[CH]C#N", "anion": "CC(=O)NC(N)C(=O)N[CH-]C#N", "electron_affinity_kj_per_mol": 172}
{"radical": "[CH2]C(=O)NC(N)C(=O)NCC(=O)O", "anion": "[CH2-]C(=O)NC(N)C(=O)NCC(=O)O", "electron_affinity_kj_per_mol": 238}
{"radical": "CC(=O)[N]C(N)C(=O)NCC(=O)O", "anion": "CC(=O)[N-]C(N)C(=O)NCC(=O)O", "electron_affinity_kj_per_mol": 365}
{"radical": "CC(=O)N[C](N)C(=O)NCC(=O)O", "anion": "CC(=O)N[C-](N)C(=O)NCC(=O)O", "electron_affinity_kj_per_mol": 184}
{"radical": "CC(=O)NC(N)C(=O)[N]CC(=O)O", "anion": "CC(=O)NC(N)C(=O)[N-]CC(=O)O", "electron_affinity_kj_per_mol": 406}
{"radical": "CC(=O)NC(N)C(=O)N[CH]C(=O)O", "anion": "CC(=O)NC(N)C(=O)N[CH-]C(=O)O", "electron_affinity_kj_per_mol": 193}
{"radical": "CC(=O)NC(N)C(=O)NCC([O])=O", "anion": "CC(=O)NC(N)C(=O)NCC(=O)[O-]", "electron_affinity_kj_per_mol": 399}
{"radical": "[CH2]C(=O)NC(N)C(=O)NCC(C)C", "anion": "[CH2-]C(=O)NC(N)C(=O)NCC(C)C", "electron_affinity_kj_per_mol": 198}
{"radical": "CC(=O)N[C](N)C(=O)NCC(C)C", "anion": "CC(=O)N[C-](N)C(=O)NCC(C)C", "electron_affinity_kj_per_mol": 118}
{"radical": "CC(=O)NC([NH])C(=O)NCC(C)C", "anion": "CC(=O)NC([NH-])C(=O)NCC(C)C", "electron_affinity_kj_per_mol": 196}
{"radical": "CC(=O)NC(N)C(=O)[N]CC(C)C", "anion": "CC(=O)NC(N)C(=O)[N-]CC(C)C", "electron_affinity_kj_per_mol": 302}
{"radical": "[CH2]C(=O)NC(N)C(=O)NCC1CC1", "anion": "[CH2-]C(=O)NC(N)C(=O)NCC1CC1", "electron_affinity_kj_per_mol": 193}
{"radical": "CC(=O)[N]C(N)C(=O)NCC1CC1", "anion": "CC(=O)[N-]C(N)C(=O)NCC1CC1", "electron_affinity_kj_per_mol": 327}
{"radical": "CC(=O)N[C](N)C(=O)NCC1CC1", "anion": "CC(=O)N[C-](N)C(=O)NCC1CC1", "electron_affinity_kj_per_mol": 117}
{"radical": "CC(=O)NC([NH])C(=O)NCC1CC1", "anion": "CC(=O)NC([NH-])C(=O)NCC1CC1", "electron_affinity_kj_per_mol": 192}
{"radical": "CC(=O)NC(N)C(=O)[N]CC1CC1", "anion": "CC(=O)NC(N)C(=O)[N-]CC1CC1", "electron_affinity_kj_per_mol": 321}